# Bonds broken and formed, calculated (isolated molecules, 298.15 K, bond dissociation enthalpies in kJ/mol, ±1.9 kJ/mol)

CCC(Cl)C1CO1 + S -> SCCC(Cl)C1CO1 + [H][H]
Broken: C-H in CCC(Cl)C1CO1 426, S-H in S 380
Formed: C-S in SCCC(Cl)C1CO1 315, H-H in [H][H] 435
ΔH = 806 - 750 = 56 kJ/mol